# Bond dissociation enthalpies, calculated (isolated molecules, 298.15 K, some bonds left out, ±0.02 eV)

## CC(C)C(N)C(=O)NCC=O

bond: radicals formed; bond dissociation enthalpy (eV)
N-H: CC(C)C(N)C(=O)[N]CC=O + [H]; 4.870
C-H: [CH2]C(C)C(N)C(=O)NCC=O + [H]; 4.396
N-H: CC(C)C([NH])C(=O)NCC=O + [H]; 4.353
C-N: CC(C)C(N)[C]=O + [NH]CC=O; 4.276
C-H: C[C](C)C(N)C(=O)NCC=O + [H]; 4.182
C-N: CC(C)C(N)C([NH])=O + [CH2]C=O; 3.949
C-H: CC(C)C(N)C(=O)NC[C]=O + [H]; 3.906
C-C: [CH3] + C[CH]C(N)C(=O)NCC=O; 3.871
C-H: CC(C)[C](N)C(=O)NCC=O + [H]; 3.694
C-C: CC(C)[CH]N + O=[C]NCC=O; 3.625
C-N: CC(C)[CH]C(=O)NCC=O + [NH2]; 3.564
C-H: CC(C)C(N)C(=O)N[CH]C=O + [H]; 3.445
C-C: [CH2]NC(=O)C(N)C(C)C + [CH]=O; 3.323
C-C: C[CH]C + N[CH]C(=O)NCC=O; 3.269

## NCc1cncc(Cc2ccccc2)c1

C-H: NCc1cncc(Cc2cc[c]cc2)c1 + [H]; 4.896
C-H: NCc1cncc(Cc2[c]cccc2)c1 + [H]; 4.883
C-H: NCc1cncc(Cc2c[c]ccc2)c1 + [H]; 4.880
C-H: NCc1[c]c(Cc2ccccc2)cnc1 + [H]; 4.863
C-H: NCc1cn[c]c(Cc2ccccc2)c1 + [H]; 4.649
C-H: NCc1[c]ncc(Cc2ccccc2)c1 + [H]; 4.629
N-H: [NH]Cc1cncc(Cc2ccccc2)c1 + [H]; 4.342
C-C: [CH2]N + [c]1cncc(Cc2ccccc2)c1; 4.151
C-C: NCc1c[c]cnc1 + [CH2]c1ccccc1; 3.946
C-C: [CH2]c1cncc(CN)c1 + [c]1ccccc1; 3.940
C-H: NCc1cncc([CH]c2ccccc2)c1 + [H]; 3.616
C-H: N[CH]c1cncc(Cc2ccccc2)c1 + [H]; 3.454
C-N: [NH2] + [CH2]c1cncc(Cc2ccccc2)c1; 3.187

## COC1CC(C)C1C

C-H: COC1[CH]C(C)C1C + [H]; 4.431
C-H: [CH2]C1CC(OC)C1C + [H]; 4.353
C-H: [CH2]C1C(C)CC1OC + [H]; 4.329
C-H: COC1CC(C)[C]1C + [H]; 4.315
C-H: COC1C[C](C)C1C + [H]; 4.284
C-H: CO[C]1CC(C)C1C + [H]; 4.173
C-H: [CH2]OC1CC(C)C1C + [H]; 4.166
C-C: COC1[CH]C(C)C1 + [CH3]; 4.016
C-C: COC1C[CH]C1C + [CH3]; 3.965
C-O: C[O] + CC1[CH]CC1C; 3.889
C-O: [CH3] + CC1CC([O])C1C; 3.523

## NCC1CCN(Cl)C(=O)C1

C-H: NCC1[CH]CN(Cl)C(=O)C1 + [H]; 4.356
N-H: [NH]CC1CCN(Cl)C(=O)C1 + [H]; 4.319
C-H: NC[C]1CCN(Cl)C(=O)C1 + [H]; 4.242
C-H: NCC1[CH]C(=O)N(Cl)CC1 + [H]; 4.098
C-H: NCC1C[CH]N(Cl)C(=O)C1 + [H]; 4.044
C-H: N[CH]C1CCN(Cl)C(=O)C1 + [H]; 4.016
C-N: [NH2] + [CH2]C1CCN(Cl)C(=O)C1; 3.749
C-C: [CH2]N + O=C1C[CH]CCN1Cl; 3.572
Cl-N: NCC1CC[N]C(=O)C1 + [Cl]; 2.746

## O=C(O)N1CCC(F)C1

C-F: O=C(O)N1C[CH]CC1 + [F]; 4.931
O-H: [O]C(=O)N1CCC(F)C1 + [H]; 4.741
C-O: O=[C]N1CCC(F)C1 + [OH]; 4.730
C-H: O=C(O)N1CC[C](F)C1 + [H]; 4.377
C-H: O=C(O)N1C[CH]C(F)C1 + [H]; 4.344
C-N: O=[C]O + FC1CC[N]C1; 4.154
C-H: O=C(O)N1[CH]CC(F)C1 + [H]; 4.054
C-H: O=C(O)N1[CH]C(F)CC1 + [H]; 3.959

## CC(C)COC(=O)C(O)C1CC1

O-H: CC(C)COC(=O)C([O])C1CC1 + [H]; 4.812
C-H: CC(C)COC(=O)C(O)C1[CH]C1 + [H]; 4.758
C-H: CC(C)COC(=O)C(O)[C]1CC1 + [H]; 4.699
C-O: CC(C)C[O] + O=[C]C(O)C1CC1; 4.447
C-H: [CH2]C(C)COC(=O)C(O)C1CC1 + [H]; 4.429
C-H: CC(C)[CH]OC(=O)C(O)C1CC1 + [H]; 4.305
C-H: C[C](C)COC(=O)C(O)C1CC1 + [H]; 4.243
C-C: CC(C)CO[C]=O + O[CH]C1CC1; 3.889
C-C: C[CH]C + [CH2]OC(=O)C(O)C1CC1; 3.886
C-C: [CH3] + C[CH]COC(=O)C(O)C1CC1; 3.869
C-O: CC(C)COC(=O)[CH]C1CC1 + [OH]; 3.799
C-C: CC(C)COC(=O)[CH]O + [CH]1CC1; 3.718
C-H: CC(C)COC(=O)[C](O)C1CC1 + [H]; 3.521